**Geometry (computed, isolated molecules, Å, at the energy minimum)**

**CN(C)[C@H]1CC[C@]23CCCC[C@H]2NCO[C@H]3C1, C14H26N2O**

43
C14H26N2O
H -2.048 -0.340 -1.834
C 1.086 0.897 0.111
C 2.211 -1.699 2.570
O -0.555 -2.243 -1.039
H 1.092 -2.727 -2.165
H -3.019 4.228 -0.934
H 1.221 -3.297 0.675
H 1.657 1.034 -0.814
H 1.744 1.205 0.923
H 3.333 -0.394 1.288
H 2.911 -1.567 3.396
N -2.363 2.255 -0.872
N 1.589 -2.888 -0.173
H 0.217 2.838 -0.055
H 2.486 -1.158 -0.842
C 1.959 -1.488 0.061
H -3.725 0.895 -1.722
H -0.655 1.791 1.046
C -0.135 1.817 0.085
C -2.081 3.679 -0.977
C -0.203 -0.872 -0.962
H 1.897 -2.746 2.604
C 0.036 -0.902 1.570
H 1.327 0.236 2.873
H -0.816 -0.242 1.729
C -1.467 -0.041 -0.964
H 3.739 -2.092 1.082
H -2.961 1.981 -2.902
H -2.066 -0.259 -0.078
H -0.672 1.666 -1.989
H -4.201 2.584 -1.787
C 0.717 -0.584 0.231
H 0.289 -4.057 -1.286
C -1.142 1.453 -1.009
C -3.356 1.904 -1.876
H -1.575 3.936 -1.921
H 0.374 -0.621 -1.870
H 0.466 -1.060 3.674
H -1.463 4.016 -0.150
H -0.375 -1.914 1.521
C 0.619 -3.024 -1.221
C 0.994 -0.799 2.755
C 2.912 -1.401 1.248

Rotational constants (GHz): 0.894, 0.313, 0.264

**CN(C)[C@H]1CC[C@]23CCCC[C@H]2NCO[C@@H]3C1, C14H26N2O**

43
C14H26N2O
H 0.858 4.329 2.654
H 2.373 1.478 0.721
H -3.648 -1.289 -1.217
C -0.339 -1.573 -1.464
H -1.036 0.237 1.381
H 2.175 -0.829 0.059
C 0.007 -0.941 -0.094
H 0.917 -3.967 1.408
H 1.680 2.784 2.485
C -1.090 0.071 0.303
H 1.283 -4.604 -0.996
C 0.079 -2.028 0.988
H -0.218 -0.798 -2.229
H 1.103 0.787 1.713
H -2.500 -0.136 -1.934
C 0.595 -2.728 -1.804
H 1.909 4.045 1.254
H -1.768 2.019 -0.220
H -1.900 -2.795 -0.951
C 0.975 -3.209 0.625
H -0.769 1.284 -1.459
C 1.180 3.576 1.937
H -0.935 -2.389 1.183
H 1.611 -2.340 -1.914
C -0.690 4.217 0.666
N 0.011 3.072 1.231
C 0.592 -3.806 -0.724
H 1.510 0.134 -1.237
H 0.296 -3.142 -2.767
H 2.019 -2.888 0.583
H 0.868 2.664 -0.646
C 1.366 1.064 0.689
C -0.878 1.415 -0.381
H -0.058 4.768 -0.048
N -1.732 -2.007 -1.564
O -2.404 -0.443 0.109
H 0.423 -1.571 1.921
C 1.343 -0.175 -0.200
H -0.397 -4.269 -0.657
C -2.619 -0.941 -1.201
C 0.375 2.117 0.179
H -1.595 3.911 0.151
H -0.974 4.896 1.468

Rotational constants (GHz): 0.911, 0.317, 0.268

**CN(C)[C@H]1CC[C@]23CCCC[C@@H]2NCO[C@@H]3C1, C14H26N2O**

43
C14H26N2O
H 1.163 3.356 -0.598
C -0.565 -1.708 1.003
H -0.187 0.196 4.375
C 0.484 -0.063 -0.676
H -1.094 -2.336 0.286
C -1.001 -0.045 -1.060
H -0.212 2.594 -1.365
H 0.461 -1.008 3.269
N -1.018 0.262 2.472
H -1.265 -0.994 -1.528
C 1.407 -0.315 -1.878
H 2.729 2.141 -2.020
H -2.889 0.483 3.457
H -1.692 1.761 3.760
H 1.404 -0.835 1.125
C -2.091 1.091 3.000
H 0.346 1.490 0.831
H -0.317 -2.357 1.840
H 2.008 0.555 -3.740
H 2.425 -0.301 -1.463
C 0.920 1.283 -0.072
H -1.150 -1.239 3.983
H -2.939 0.036 -0.134
C 0.829 2.432 -1.072
H -2.537 1.697 2.216
N 1.132 -1.617 -2.492
C 1.674 2.144 -2.310
H -0.174 -2.830 -1.406
O 1.424 -2.314 -0.225
C 0.723 -1.204 0.356
H 1.932 -1.871 -3.055
H 1.379 -3.575 -1.797
H 1.553 2.935 -3.051
H 0.320 0.805 -3.349
C 0.900 -2.648 -1.492
C -1.538 -0.605 1.403
H -2.449 -1.103 1.779
H -1.195 0.716 -1.815
H 1.965 1.180 0.243
C -1.903 0.227 0.148
C 1.324 0.790 -2.920
C -0.447 -0.495 3.575
H -1.840 1.286 0.396

Rotational constants (GHz): 0.741, 0.395, 0.310